Calculated reaction enthalpies from bond strengths (isolated molecules, 298.15 K, bond dissociation enthalpies in kJ/mol, machine-learned potential, ±2 kJ/mol)

O=[N+]([O-])C=CO + Cl → OC=CCl + O=[NH+][O-]: ΔH 59 kJ/mol
  broken: C-N in O=[N+]([O-])C=CO 331, Cl-H in Cl 431
  formed: C-Cl in OC=CCl 409, N-H in O=[NH+][O-] 294

OC=C[SiH3] + C → CC=C[SiH3] + O: ΔH -15 kJ/mol
  broken: C-O in OC=C[SiH3] 458, C-H in C 438
  formed: C-C in CC=C[SiH3] 415, O-H in O 496

C#CC=COCC=C + Br → C#CBr + C=CCOC=C: ΔH 78 kJ/mol
  broken: C-C in C#CC=COCC=C 584, Br-H in Br 365
  formed: C-Br in C#CBr 399, C-H in C=CCOC=C 472

C#CC=COCCC#N + Br → C#CBr + C=COCCC#N: ΔH 76 kJ/mol
  broken: C-C in C#CC=COCCC#N 583, Br-H in Br 365
  formed: C-Br in C#CBr 399, C-H in C=COCCC#N 473

C#CCC=COCC + CCl → CC + C#CCC=COCCl: ΔH 0 kJ/mol
  broken: C-C in C#CCC=COCC 374, C-Cl in CCl 350
  formed: C-C in CC 377, C-Cl in C#CCC=COCCl 347

C#CCCOC=C + CCl → C=COCCC + C#CCl: ΔH 38 kJ/mol
  broken: C-C in C#CCCOC=C 526, C-Cl in CCl 350
  formed: C-C in C=COCCC 379, C-Cl in C#CCl 459